# Tautomers (calculated, isolated molecules, 298.15 K, machine-learned potential, ±0.04 eV)

tautomer A: tautomer B, ΔH (A to B) (eV), ΔG (A to B) (eV)
Sc1ccc2cc(CCCc3nccc4ccccc34)ccc2c1: S=C1C=Cc2cc(CCCc3nccc4ccccc34)ccc2C1, 0.638, 0.673
Sc1ccc2cc(CCCc3nccc4ccccc34)ccc2c1: Sc1ccc2cc(CCC=C3NC=Cc4ccccc43)ccc2c1, 0.625, 0.620
Sc1ccc2cc(CCCc3nccc4ccccc34)ccc2c1: S=C1C=Cc2cc(CCC=C3NC=Cc4ccccc43)ccc2C1, 1.305, 1.305